# Geometry, computed (isolated molecules, Å, at the energy minimum)

29
C11H16OSi
C -0.791 -1.164 -0.045
H -0.452 -0.917 -2.212
H -2.762 2.449 1.233
H 1.937 1.722 -2.420
C -1.400 -0.028 0.352
C -2.823 1.533 1.793
H 2.017 0.355 -3.530
C 2.458 -2.138 -1.449
H -3.626 -0.626 4.142
H 2.124 -2.821 -0.666
H -1.648 1.098 -1.523
H -0.765 -2.165 0.360
H 3.427 0.791 -2.565
C 2.284 0.234 0.474
H 1.846 1.211 0.680
C -3.527 1.299 3.015
H 1.982 -0.440 1.277
C -2.229 0.352 1.459
H 2.141 -2.552 -2.408
H -4.114 2.000 3.581
H 3.548 -2.125 -1.436
C -3.308 -0.001 3.329
H -0.258 1.640 -0.557
Si 1.754 -0.426 -1.191
O -2.520 -0.597 2.396
C -0.121 -0.525 -1.245
C -0.884 0.783 -0.814
H 3.369 0.342 0.518
C 2.338 0.716 -2.551
SMILES: C[Si](C)(C)[C@H]1C=C(c2ccco2)C1

46
C17H24N2O3
H -1.688 1.828 3.110
N -3.155 -1.909 0.250
H 1.946 0.540 -3.576
C -0.040 1.612 0.746
C -1.538 -0.266 1.433
H 4.904 -0.876 -2.108
H 4.859 -2.162 0.040
H -0.358 -0.925 3.110
H 2.045 2.944 -4.273
H 0.437 2.827 2.468
H 1.233 1.268 2.446
C 0.285 1.771 2.243
H -1.861 0.144 -1.087
H 3.705 0.457 -3.731
C 2.984 2.217 -2.736
H 0.797 1.941 0.133
H -0.529 -1.014 -1.400
H -2.330 0.463 1.250
H -1.183 -2.278 0.664
H 3.944 2.434 -2.271
C 1.819 -0.710 0.094
H -3.310 -2.896 0.339
C 2.889 -1.503 0.536
H -0.436 1.306 4.221
H 2.197 2.483 -2.026
C -1.811 -1.417 0.446
C -1.131 -0.527 -0.640
C -0.386 0.159 0.523
H -2.030 -0.539 3.531
O -4.158 0.073 -0.212
C 4.010 -1.564 -0.261
O 0.741 -0.678 0.899
H -6.140 -1.678 0.688
C 2.931 -0.097 -1.810
C 4.040 -0.848 -1.460
N 1.830 -0.027 -1.036
H -0.913 2.211 0.479
C -0.789 1.210 3.193
O 2.924 3.027 -3.898
C -4.227 -1.137 -0.064
H -5.415 -2.952 -0.305
C -1.188 -0.249 2.900
H -6.069 -1.482 -1.059
C -5.538 -1.877 -0.198
H 2.809 -2.034 1.472
C 2.890 0.730 -3.062
SMILES: CC(=O)N[C@H]1C[C@@]2(Oc3cccc(CCO)n3)CCCC[C@H]12

46
C17H24N2O3
C 1.445 1.255 -1.462
H -2.270 -5.232 1.297
H 0.625 -2.150 -1.333
O 1.182 1.188 2.545
H -2.167 -1.530 0.906
H -1.269 1.244 1.786
N -0.761 -3.343 -0.425
H 4.208 2.723 -2.717
H -0.938 -1.220 2.120
H -2.772 0.441 2.198
H 4.201 3.635 -0.387
H -0.948 2.125 -0.609
H -0.018 -3.982 -0.209
C 3.431 2.444 -2.019
C -0.353 -2.027 -0.870
H -1.998 1.530 -1.893
O 0.501 0.405 -1.901
C 2.430 1.583 -2.407
H 3.210 3.740 1.740
C 2.360 3.082 1.559
C -2.087 -5.255 0.223
H -1.176 -5.819 0.036
C -1.558 1.279 -0.926
H 2.371 1.163 -3.398
H 0.689 -0.628 0.538
C 2.417 2.582 0.143
H -2.292 -1.306 -1.564
H -1.071 -1.250 -2.869
C 3.431 2.956 -0.719
H 1.446 3.660 1.707
H -3.358 0.298 -0.231
N 1.430 1.731 -0.228
C -1.373 -0.841 1.195
H 2.467 2.351 3.581
H -2.929 -5.750 -0.251
C -0.664 0.071 -1.107
H 3.246 1.304 2.391
C -0.292 -0.823 0.111
C -2.023 -3.831 -0.281
C 2.375 1.944 2.575
C -2.009 0.528 1.423
H 0.951 1.100 1.609
C -2.634 1.034 0.128
H -3.182 1.961 0.299
O -3.037 -3.193 -0.504
C -1.240 -1.176 -1.798
SMILES: CC(=O)N[C@H]1C[C@@]2(Oc3cccc(CCO)n3)CCCC[C@@H]12

24
C6H14O3S
C 1.553 0.234 -1.273
C -0.969 1.959 1.086
C -1.952 -1.344 -0.382
H -0.518 1.865 2.079
H -2.354 -2.299 -0.055
O -1.728 -0.501 2.105
H -2.585 1.152 1.671
H 2.636 0.342 -1.394
H 2.070 -1.655 0.557
H -2.752 -0.616 -0.505
H -1.370 -1.464 -1.293
O 1.201 -1.137 -1.266
H 1.764 -2.958 -0.600
C 2.089 -1.927 -0.501
H 1.071 0.661 -2.153
H 1.342 2.029 -0.151
C 1.077 0.974 -0.033
S -0.857 -0.773 0.917
C -0.430 0.866 0.169
O -2.374 1.948 1.160
H 3.111 -1.832 -0.879
H -0.672 2.922 0.671
H 1.601 0.620 0.858
H -0.952 0.934 -0.788
SMILES: COCC[C@H](CO)[S@](C)=O

24
C6H14O3S
H -1.200 2.496 0.214
C 2.662 1.352 1.194
H 0.295 -0.500 1.445
C -1.395 0.744 0.982
H 2.899 0.341 1.524
O 0.613 2.983 0.889
H -0.955 -3.184 -2.233
H -0.039 -0.981 -2.345
O -1.800 1.749 0.081
H 0.509 1.114 -1.143
H 1.519 -0.246 -0.642
C -1.294 -2.954 -1.218
H -1.263 -3.859 -0.618
H 2.779 1.457 0.119
H -1.992 -0.141 0.767
O -0.448 -2.009 -0.604
H -1.597 1.033 2.020
C 0.510 0.162 -0.611
C 0.089 0.385 0.836
S 0.974 1.747 1.649
H 3.293 2.070 1.710
H -2.323 -2.588 -1.268
C -0.413 -0.797 -1.332
H -1.419 -0.375 -1.417
SMILES: COCC[C@H](CO)[S@@](C)=O

23
C11H8N2O2
C 0.100 -3.665 2.623
C -0.862 -2.678 2.802
H -1.500 -0.715 2.160
H 1.944 1.495 -0.396
C -0.069 1.393 -1.148
C 0.275 -1.406 1.165
O -1.581 -0.303 -0.446
H -1.269 3.596 -3.408
N 1.117 -3.558 1.766
O 0.513 -0.265 0.409
H -1.984 1.572 -2.087
N 1.602 3.009 -1.747
C 1.194 -2.438 1.047
H 1.049 4.432 -3.118
H -1.663 -2.821 3.511
C -0.593 3.099 -2.728
C -0.991 1.988 -2.005
C -0.777 -1.509 2.058
H 0.053 -4.585 3.191
C -0.492 0.198 -0.380
H 2.017 -2.345 0.350
C 0.707 3.567 -2.565
C 1.210 1.939 -1.053
SMILES: O=C(Oc1cccnc1)c1cccnc1